Isomers (computed, isolated molecules, 298.15 K):

C6H5NO3 (±0.02 eV)

isomer                      enthalpy above the lowest of these (eV)
N#CC[C@@H]1CC(=O)OC1=O      0.000
N#C[C@@H]1C(=O)OC[C@H]1C=O  1.008
N#CCC(=C=O)CC(=O)O          1.038

C11H16Si (±0.01 eV)

isomer                    enthalpy above the lowest of these (eV)
C[Si](C)(C)/C=C/c1ccccc1  0.000
C[Si](C)(C)/C=C\c1ccccc1  0.139

C15H15ClO (±0.012 eV)

isomer                                  enthalpy above the lowest of these (eV)
Clc1ccc([C@@H]2CC[C@H](c3ccco3)C2)cc1   0.000
Clc1ccc([C@@H]2CC[C@@H](c3ccco3)C2)cc1  0.011

C12H13FO (±0.01 eV)

isomer                           enthalpy above the lowest of these (eV)
O=C1CC[C@@H](c2ccccc2)C[C@@H]1F  0.000
O=C1CC[C@@H](c2ccccc2)C[C@H]1F   0.024

C15H31ClF2N3PS2 (±0.015 eV)

isomer                                                             enthalpy above the lowest of these (eV)
CCN(N)[C@@H]1C[C@@H](NC)SC[C@]1(S)[P@](CC(F)F)[C@@H](Cl)C(C)(C)C   0.000
CCN(N)[C@@H]1C[C@@H](NC)SC[C@]1(S)[P@@](CC(F)F)[C@@H](Cl)C(C)(C)C  0.291
CCN(N)[C@@H]1C[C@@H](NC)SC[C@]1(S)[P@](CC(F)F)[C@H](Cl)C(C)(C)C    0.320

C12H13F3O2 (±0.012 eV)

isomer                        enthalpy above the lowest of these (eV)
OCCCO/C=C\c1ccc(C(F)(F)F)cc1  0.000
OCCCO/C=C/c1ccc(C(F)(F)F)cc1  0.001